Computed conformers of CN(C(=O)O)[S@](C)=O (isolated molecules, atoms numbered as in the SMILES, hydrogens last, ±0.1 kcal/mol)

conformer	shape	relative energy (kcal/mol)
1	C1-N2-C3-O4 -3°; N2-C3-O5-H12 -179°; C1-N2-S6-C7 68°	0.00
2	C1-N2-C3-O4 -1°; N2-C3-O5-H12 9°; C1-N2-S6-C7 -96°; hydrogen bond O5-H···O8 1.74 Å	0.14
3	C1-N2-C3-O4 -171°; N2-C3-O5-H12 -180°; C1-N2-S6-C7 93°	0.19
4	C1-N2-C3-O4 7°; N2-C3-O5-H12 178°; C1-N2-S6-C7 -140°	2.36
5	C1-N2-C3-O4 -169°; N2-C3-O5-H12 4°; C1-N2-S6-C7 96°	6.04